**Proton affinities, computed (gas phase, 298.15 K, ±0.5 kcal/mol)**

CC(=O)NC1=NOCC1:

ion formed: atom; proton affinity (kcal/mol)
CC(=O)NC1=[NH+]OCC1: N; 219.8
CC(=[OH+])NC1=NOCC1: O; 213.5
CC(=O)NC1=N[OH+]CC1: O; 193.2

O=C(NC(Br)C(=O)O)c1ccccc1:

O=C(O)C(Br)NC(=[OH+])c1ccccc1: O; 212.0

CP(C)N=CC=CC(=O)O:

C[PH+](C)N=CC=CC(=O)O: P; 228.9
CP(C)[NH+]=CC=CC(=O)O: N; 227.1

CN(CS)C(=O)CC(C)(C)C:

CN(CS)C(=[OH+])CC(C)(C)C: O; 218.6

CSC=CP:

CSC=C[PH3+]: P; 210.1
C[SH+]C=CP: S; 197.6

CCC(N)CC(=O)OC:

CCC([NH3+])CC(=O)OC: N; 229.1